# Bond dissociation enthalpies, computed (isolated molecules, 298.15 K, ±0.02 eV)

## NCc1cccc(C(F)(F)F)n1

bond: radicals formed | bond dissociation enthalpy (eV)
C-N: [NH2] + [CH2]c1cccc(C(F)(F)F)n1 | 3.268
C-H: N[CH]c1cccc(C(F)(F)F)n1 + [H] | 3.288
C-C: [CH2]N + FC(F)(F)c1ccc[c]n1 | 4.057
N-H: [NH]Cc1cccc(C(F)(F)F)n1 + [H] | 4.318
C-C: NCc1ccc[c]n1 + F[C](F)F | 4.527
C-H: NCc1c[c]cc(C(F)(F)F)n1 + [H] | 4.872
C-H: NCc1[c]ccc(C(F)(F)F)n1 + [H] | 4.961
C-H: NCc1cc[c]c(C(F)(F)F)n1 + [H] | 4.974
C-F: NCc1cccc([C](F)F)n1 + [F] | 5.171

## NCc1cccc(C(N)=O)n1

C-N: [NH2] + [CH2]c1cccc(C(N)=O)n1 | 3.246
C-H: N[CH]c1cccc(C(N)=O)n1 + [H] | 3.360
C-C: [CH2]N + NC(=O)c1ccc[c]n1 | 4.029
C-C: NCc1ccc[c]n1 + N[C]=O | 4.318
N-H: [NH]Cc1cccc(C(N)=O)n1 + [H] | 4.363
C-N: NCc1cccc([C]=O)n1 + [NH2] | 4.534
C-H: NCc1c[c]cc(C(N)=O)n1 + [H] | 4.856
C-H: NCc1[c]ccc(C(N)=O)n1 + [H] | 4.926
C-H: NCc1cc[c]c(C(N)=O)n1 + [H] | 5.021
N-H: [NH]C(=O)c1cccc(CN)n1 + [H] | 5.028

## NCc1cccc(C=O)n1

C-N: [NH2] + [CH2]c1cccc(C=O)n1 | 3.256
C-H: N[CH]c1cccc(C=O)n1 + [H] | 3.312
C-C: [CH2]N + O=Cc1ccc[c]n1 | 4.036
C-H: NCc1cccc([C]=O)n1 + [H] | 4.042
C-C: NCc1ccc[c]n1 + [CH]=O | 4.068
N-H: [NH]Cc1cccc(C=O)n1 + [H] | 4.317
C-H: NCc1c[c]cc(C=O)n1 + [H] | 4.856
C-H: NCc1[c]ccc(C=O)n1 + [H] | 4.915
C-H: NCc1cc[c]c(C=O)n1 + [H] | 5.002